Computed conformers (isolated molecules, atoms numbered as in the SMILES, hydrogens last, ±0.4 kJ/mol)

**C[S@@](=O)[C@@H]1COC(=O)[C@@H]1Cl**

conformer: shape; ΔE (kJ/mol)
- 1: C1-S2-C4-C5 -179°; 0.0
- 2: C1-S2-C4-C5 -154°; 1.4
- 3: C1-S2-C4-C5 -85°; 7.1
- 4: C1-S2-C4-C5 -75°; 10.5
- 5: C1-S2-C4-C5 70°; 16.3

**C[S@@](=O)[C@@H]1COC(=O)[C@H]1Cl**

- 1: C1-S2-C4-C5 -61°; 0.0
- 2: C1-S2-C4-C5 58°; 1.1
- 3: C1-S2-C4-C5 -165°; 2.8
- 4: C1-S2-C4-C5 -75°; 8.5
- 5: C1-S2-C4-C5 80°; 24.4

**C[S@@](=O)[C@H]1COC(=O)[C@@H]1Cl**

- 1: C1-S2-C4-C5 177°; 0.0
- 2: C1-S2-C4-C5 -60°; 2.6
- 3: C1-S2-C4-C5 82°; 7.9
- 4: C1-S2-C4-C5 171°; 9.6
- 5: C1-S2-C4-C5 -75°; 17.3